# Proton affinities, computed (gas phase, 298.15 K, ±3 kJ/mol)

## C#CC1CCCC(c2ccccc2)N1

| ion formed | atom | proton affinity (kJ/mol) |
| --- | --- | --- |
| C#CC1CCCC(c2ccccc2)[NH2+]1 | N | 960 |

## CSCC(=O)C(=O)Cc1ccc([N+](=O)[O-])cc1

| ion formed | atom | proton affinity (kJ/mol) |
| --- | --- | --- |
| CSCC(=[OH+])C(=O)Cc1ccc([N+](=O)[O-])cc1 | O | 823 |
| CSCC(=O)C(=[OH+])Cc1ccc([N+](=O)[O-])cc1 | O | 805 |
| C[SH+]CC(=O)C(=O)Cc1ccc([N+](=O)[O-])cc1 | S | 803 |

## C#CC1CC(S(C)(=O)=O)CCC1Cl

| ion formed | atom | proton affinity (kJ/mol) |
| --- | --- | --- |
| C#CC1CC(S(C)(=O)=[OH+])CCC1Cl | O | 817 |

## CC(=O)OC(N)(N)C1Cc2cn[nH]c2C(Cl)C1(O)C(=O)O

| ion formed | atom | proton affinity (kJ/mol) |
| --- | --- | --- |
| CC(=O)OC(N)([NH3+])C1Cc2cn[nH]c2C(Cl)C1(O)C(=O)O | N | 929 |
| CC(=O)OC(N)(N)C1Cc2c[nH+][nH]c2C(Cl)C1(O)C(=O)O | N | 915 |